# Computed reaction enthalpies from bond strengths (isolated molecules, 298.15 K, bond dissociation enthalpies in kcal/mol, from a machine-learned potential, ±0.5 kcal/mol)

CCC(=O)C=CCCl + methane, C → CCCC(=O)C=CCCl + hydrogen, [H][H]; broken C-H in CCC(=O)C=CCCl 101.6, C-H in methane, C 104.7; formed C-C in CCCC(=O)C=CCCl 89.4, H-H in hydrogen, [H][H] 104.1; ΔH 206.3 - 193.5 = 12.8 kcal/mol

CCC(=O)C=CCOC + hydrogen peroxide, OO → propionic acid, CCC(=O)O + COCC=CO; broken C-C in CCC(=O)C=CCOC 97.1, O-O in hydrogen peroxide, OO 50.1; formed C-O in propionic acid, CCC(=O)O 109.4, C-O in COCC=CO 112.4; ΔH 147.2 - 221.8 = -74.6 kcal/mol

CCC(=O)C=CCS + chlorine, ClCl → O=C(C=CCS)CCl + chloromethane, CCl; broken C-C in CCC(=O)C=CCS 84.9, Cl-Cl in chlorine, ClCl 57.8; formed C-Cl in O=C(C=CCS)CCl 76.0, C-Cl in chloromethane, CCl 83.6; ΔH 142.7 - 159.6 = -16.9 kcal/mol

CCC=CC(=O)CO + hydrogen bromide, Br → O=C(C=CCBr)CO + methane, C; broken C-C in CCC=CC(=O)CO 72.7, Br-H in hydrogen bromide, Br 87.2; formed C-Br in O=C(C=CCBr)CO 52.1, C-H in methane, C 104.7; ΔH 159.9 - 156.8 = 3.1 kcal/mol

CCCC(=O)C=CCN + bromine, BrBr → hydrogen bromide, Br + NCC=CC(=O)CCCBr; broken H-C in CCCC(=O)C=CCN 101.4, Br-Br in bromine, BrBr 46.0; formed H-Br in hydrogen bromide, Br 87.2, C-Br in NCC=CC(=O)CCCBr 71.9; ΔH 147.4 - 159.1 = -11.7 kcal/mol